**Bond lengths and angles (computed, gas phase, atoms numbered as in the SMILES, hydrogens last)**

C#C[C@H]1CCC[C@H](C(C)C)C1:

bond,length (Å)
C1#C2,1.206
C2-C3,1.466
C3-C4,1.535
C4-C5,1.523
C5-C6,1.526
C6-C7,1.528
C7-C8,1.537
C8-C9,1.525
C8-C10,1.526
C7-C11,1.528
C11-C3,1.537

angle,value (degrees)
C1-C2-C3,179.5
C2-C3-C4,111.0
C2-C3-C11,111.2
C4-C3-C11,110.2
C3-C4-C5,111.5
C4-C5-C6,110.9
C5-C6-C7,111.4
C6-C7-C8,112.4
C6-C7-C11,109.6
C8-C7-C11,113.7
C7-C8-C9,111.6
C7-C8-C10,113.7
C9-C8-C10,110.0
C7-C11-C3,111.9

C#C[C@H]1CCC[C@@H](C(C)C)C1:

bond,length (Å)
C1#C2,1.206
C2-C3,1.463
C3-C4,1.533
C4-C5,1.523
C5-C6,1.525
C6-C7,1.528
C7-C8,1.537
C8-C9,1.525
C8-C10,1.526
C7-C11,1.528
C11-C3,1.534

angle,value (degrees)
C1-C2-C3,178.2
C2-C3-C4,111.0
C2-C3-C11,110.9
C4-C3-C11,110.6
C3-C4-C5,110.8
C4-C5-C6,111.1
C5-C6-C7,111.4
C6-C7-C8,112.4
C6-C7-C11,109.7
C8-C7-C11,113.7
C7-C8-C9,111.7
C7-C8-C10,113.7
C9-C8-C10,110.0
C7-C11-C3,111.2

C#C[C@H]1CCC[C@H](C(N)=O)C1:

bond,length (Å)
C1#C2,1.206
C2-C3,1.467
C3-C4,1.535
C4-C5,1.523
C5-C6,1.525
C6-C7,1.530
C7-C8,1.515
C8-N9,1.360
C8=O10,1.217
C7-C11,1.530
C11-C3,1.534

angle,value (degrees)
C1-C2-C3,179.2
C2-C3-C4,111.1
C2-C3-C11,110.9
C4-C3-C11,110.1
C3-C4-C5,111.5
C4-C5-C6,111.2
C5-C6-C7,111.2
C6-C7-C8,109.9
C6-C7-C11,110.5
C8-C7-C11,109.0
C7-C8-N9,115.7
C7-C8-O10,122.2
N9-C8-O10,122.1
C7-C11-C3,111.5

C#C[C@H]1CCC[C@@H](C=O)C1:

bond,length (Å)
C1#C2,1.206
C2-C3,1.462
C3-C4,1.533
C4-C5,1.524
C5-C6,1.524
C6-C7,1.520
C7-C8,1.505
C8=O9,1.207
C7-C10,1.531
C10-C3,1.533

angle,value (degrees)
C1-C2-C3,178.7
C2-C3-C4,111.3
C2-C3-C10,110.8
C4-C3-C10,110.4
C3-C4-C5,111.0
C4-C5-C6,111.4
C5-C6-C7,110.6
C6-C7-C8,112.9
C6-C7-C10,111.5
C8-C7-C10,109.3
C7-C8-O9,124.8
C7-C10-C3,110.7

C#C[C@H]1CCC[C@@H](CO)C1:

bond,length (Å)
C1#C2,1.206
C2-C3,1.462
C3-C4,1.533
C4-C5,1.523
C5-C6,1.524
C6-C7,1.526
C7-C8,1.514
C8-O9,1.421
C7-C10,1.525
C10-C3,1.533

angle,value (degrees)
C1-C2-C3,178.4
C2-C3-C4,111.0
C2-C3-C10,111.0
C4-C3-C10,110.6
C3-C4-C5,110.9
C4-C5-C6,111.3
C5-C6-C7,111.3
C6-C7-C8,110.5
C6-C7-C10,110.7
C8-C7-C10,111.2
C7-C8-O9,108.6
C7-C10-C3,111.4

C#C[C@H]1CCC[C@@H](N)C1:

bond,length (Å)
C1#C2,1.206
C2-C3,1.462
C3-C4,1.533
C4-C5,1.524
C5-C6,1.524
C6-C7,1.521
C7-N8,1.460
C7-C9,1.521
C9-C3,1.533

angle,value (degrees)
C1-C2-C3,178.6
C2-C3-C4,111.2
C2-C3-C9,111.0
C4-C3-C9,110.3
C3-C4-C5,110.9
C4-C5-C6,111.1
C5-C6-C7,111.2
C6-C7-N8,109.5
C6-C7-C9,110.3
N8-C7-C9,109.0
C7-C9-C3,111.2